Computed proton affinities (isolated molecules, 298.15 K, machine-learned potential, ±0.5 kcal/mol)

O=[N+]([O-])CC1CO1:

ion formed: atom | proton affinity (kcal/mol)
- O=[N+]([O-])CC1C[OH+]1: O | 188.1

O=[N+]([O-])CS:

- O=[N+]([O-])C[SH2+]: S | 168.9

C#CC1CCCC(F)N1:

- C#CC1CCCC(F)[NH2+]1: N | 214.4

C#CC1CCCC(N)N1:

- C#CC1CCCC(N)[NH2+]1: N | 229.4
- C#CC1CCCC([NH3+])N1: N | 222.2